# Enthalpies of homolysis, calculated (isolated molecules, 298.15 K, some bonds left out, from a machine-learned potential, ±0.02 eV)

## CC(C)CC(=O)Nc1cccc(Cl)c1

bond	radicals formed	enthalpy of homolysis (eV)
C-H	CC(C)CC(=O)Nc1cc[c]c(Cl)c1 + [H]	4.995
C-H	CC(C)CC(=O)Nc1[c]c(Cl)ccc1 + [H]	4.978
C-H	CC(C)CC(=O)Nc1[c]ccc(Cl)c1 + [H]	4.931
C-H	CC(C)CC(=O)Nc1c[c]cc(Cl)c1 + [H]	4.891
C-N	CC(C)CC([NH])=O + Clc1c[c]ccc1	4.782
C-H	[CH2]C(C)CC(=O)Nc1cccc(Cl)c1 + [H]	4.413
N-H	CC(C)CC(=O)[N]c1cccc(Cl)c1 + [H]	4.347
C-H	C[C](C)CC(=O)Nc1cccc(Cl)c1 + [H]	4.206
C-Cl	CC(C)CC(=O)Nc1c[c]ccc1 + [Cl]	4.194
C-H	CC(C)[CH]C(=O)Nc1cccc(Cl)c1 + [H]	4.078
C-C	[CH3] + C[CH]CC(=O)Nc1cccc(Cl)c1	3.859
C-C	[CH2]C(C)C + O=[C]Nc1cccc(Cl)c1	3.835
C-C	C[CH]C + [CH2]C(=O)Nc1cccc(Cl)c1	3.673
C-N	CC(C)C[C]=O + [NH]c1cccc(Cl)c1	3.642

## SC1C=CCCC1

bond	radicals formed	enthalpy of homolysis (eV)
C-H	SC1[C]=CCCC1 + [H]	4.801
C-H	SC1C=[C]CCC1 + [H]	4.740
C-H	SC1C=CC[CH]C1 + [H]	4.278
C-H	SC1[CH]CCC=C1 + [H]	4.235
S-H	[S]C1C=CCCC1 + [H]	3.765
C-H	SC1C=C[CH]CC1 + [H]	3.652
C-H	S[C]1C=CCCC1 + [H]	3.489
C-S	[SH] + [CH]1C=CCCC1	2.583

## CSCNC(=O)OCCc1ccccc1

bond	radicals formed	enthalpy of homolysis (eV)
C-H	CSCNC(=O)OCCc1cc[c]cc1 + [H]	4.898
C-H	CSCNC(=O)OCCc1[c]cccc1 + [H]	4.893
C-H	CSCNC(=O)OCCc1c[c]ccc1 + [H]	4.887
N-H	CSC[N]C(=O)OCCc1ccccc1 + [H]	4.641
C-C	[CH2]COC(=O)NCSC + [c]1ccccc1	4.556
C-N	CSC[NH] + O=[C]OCCc1ccccc1	4.463
C-O	CSCN[C]=O + [O]CCc1ccccc1	4.371
C-H	CSCNC(=O)O[CH]Cc1ccccc1 + [H]	4.288
C-H	[CH2]SCNC(=O)OCCc1ccccc1 + [H]	4.128
C-H	CS[CH]NC(=O)OCCc1ccccc1 + [H]	4.061
C-O	CSCNC([O])=O + [CH2]Cc1ccccc1	3.985
C-H	CSCNC(=O)OC[CH]c1ccccc1 + [H]	3.938
C-N	[CH2]SC + [NH]C(=O)OCCc1ccccc1	3.918
C-C	[CH2]OC(=O)NCSC + [CH2]c1ccccc1	3.422
C-S	[CH3] + O=C(NC[S])OCCc1ccccc1	3.292
C-S	C[S] + [CH2]NC(=O)OCCc1ccccc1	2.981

## Cc1cc2cccc(S)c2[nH]1

bond	radicals formed	enthalpy of homolysis (eV)
C-H	Cc1[c]c2cccc(S)c2[nH]1 + [H]	5.193
C-H	Cc1cc2cc[c]c(S)c2[nH]1 + [H]	4.938
C-H	Cc1cc2[c]ccc(S)c2[nH]1 + [H]	4.906
C-H	Cc1cc2c[c]cc(S)c2[nH]1 + [H]	4.900
C-C	[CH3] + Sc1cccc2c[c][nH]c12	4.841
C-S	Cc1cc2ccc[c]c2[nH]1 + [SH]	3.916
C-H	[CH2]c1cc2cccc(S)c2[nH]1 + [H]	3.776
S-H	Cc1cc2cccc([S])c2[nH]1 + [H]	3.298

## C#CCC(O)CCN

bond	radicals formed	enthalpy of homolysis (eV)
C-H	[C]#CCC(O)CCN + [H]	5.724
C-C	[C]#C + [CH2]C(O)CCN	5.461
O-H	C#CCC([O])CCN + [H]	4.690
N-H	C#CCC(O)CC[NH] + [H]	4.356
C-H	C#CCC(O)[CH]CN + [H]	4.348
C-O	C#CC[CH]CCN + [OH]	4.293
C-H	C#CCC(O)C[CH]N + [H]	4.024
C-H	C#CC[C](O)CCN + [H]	3.999
C-C	C#CC[CH]O + [CH2]CN	3.888
C-H	C#C[CH]C(O)CCN + [H]	3.879
C-N	C#CCC(O)C[CH2] + [NH2]	3.777
C-C	C#CCC([CH2])O + [CH2]N	3.687
C-C	C#C[CH2] + NCC[CH]O	3.210

## CC(C)c1c[nH]c2cc(C=O)ccc12

bond	radicals formed	enthalpy of homolysis (eV)
C-H	CC(C)c1[c][nH]c2cc(C=O)ccc12 + [H]	5.152
C-H	CC(C)c1c[nH]c2[c]c(C=O)ccc12 + [H]	4.978
C-H	CC(C)c1c[nH]c2cc(C=O)[c]cc12 + [H]	4.930
C-H	CC(C)c1c[nH]c2cc(C=O)c[c]c12 + [H]	4.903
C-C	C[CH]C + O=Cc1ccc2[c]c[nH]c2c1	4.712
C-H	[CH2]C(C)c1c[nH]c2cc(C=O)ccc12 + [H]	4.421
C-C	CC(C)c1c[nH]c2c[c]ccc12 + [CH]=O	4.382
N-H	CC(C)C1=C[N]c2cc(C=O)ccc21 + [H]	3.977
C-H	CC(C)c1c[nH]c2cc([C]=O)ccc12 + [H]	3.959
C-H	C[C](C)c1c[nH]c2cc(C=O)ccc12 + [H]	3.798
C-C	[CH3] + C[CH]c1c[nH]c2cc(C=O)ccc12	3.327

## C#CCC=CCC#N

bond	radicals formed	enthalpy of homolysis (eV)
C-H	[C]#CCC=CCC#N + [H]	5.787
C-H	C#CCC=[C]CC#N + [H]	4.847
C-H	C#CC[C]=CCC#N + [H]	4.816
C-C	[C]#C + [CH2]C=CCC#N	4.810
C-C	C#CCC=C[CH2] + [C]#N	4.619
C-C	[CH]=CCC#C + [CH2]C#N	4.139
C-C	C#C[CH2] + [CH]=CCC#N	3.961
C-H	C#CCC=C[CH]C#N + [H]	3.533
C-H	C#C[CH]C=CCC#N + [H]	3.444

## C#Cc1ccc2ccc(F)nc2c1

bond	radicals formed	enthalpy of homolysis (eV)
C-C	[C]#C + Fc1ccc2cc[c]cc2n1	6.052
C-H	[C]#Cc1ccc2ccc(F)nc2c1 + [H]	5.704
C-F	C#Cc1ccc2cc[c]nc2c1 + [F]	5.463
C-H	C#Cc1[c]c2nc(F)ccc2cc1 + [H]	5.053
C-H	C#Cc1ccc2c[c]c(F)nc2c1 + [H]	4.992
C-H	C#Cc1[c]cc2ccc(F)nc2c1 + [H]	4.967
C-H	C#Cc1ccc2[c]cc(F)nc2c1 + [H]	4.920
C-H	C#Cc1c[c]c2ccc(F)nc2c1 + [H]	4.911